Bond lengths and angles, calculated (isolated molecules, atoms numbered as in the SMILES, hydrogens last):

**O=C(O)/C=C/C=N\C1CC1**

bond,length (Å)
O1=C2,1.205
C2-O3,1.349
C2-C4,1.476
C4=C5,1.340
C5-C6,1.460
C6=N7,1.279
N7-C8,1.417
C8-C9,1.508
C9-C10,1.494
C10-C8,1.508
O3-H11,0.965
C4-H12,1.081
C5-H13,1.081
C6-H14,1.088
C8-H15,1.082
C9-H16,1.079
C9-H17,1.078
C10-H18,1.079
C10-H19,1.078

angle,value (degrees)
O1-C2-O3,122.9
O1-C2-C4,125.8
O3-C2-C4,111.4
C2-C4-C5,120.3
C4-C5-C6,121.1
C5-C6-N7,128.5
C6-N7-C8,121.4
N7-C8-C9,114.9
N7-C8-C10,115.0
C9-C8-C10,59.4
C8-C9-C10,60.3
C9-C10-C8,60.3

**O=C(O)/C=C/C=N/CC(=O)O**

bond,length (Å)
O1=C2,1.203
C2-O3,1.347
C2-C4,1.479
C4=C5,1.338
C5-C6,1.454
C6=N7,1.274
N7-C8,1.448
C8-C9,1.523
C9=O10,1.197
C9-O11,1.338
O3-H12,0.966
C4-H13,1.081
C5-H14,1.082
C6-H15,1.094
C8-H16,1.092
C8-H17,1.092
O11-H18,0.971

angle,value (degrees)
O1-C2-O3,123.3
O1-C2-C4,125.5
O3-C2-C4,111.2
C2-C4-C5,120.3
C4-C5-C6,121.8
C5-C6-N7,120.9
C6-N7-C8,117.9
N7-C8-C9,110.9
C8-C9-O10,122.4
C8-C9-O11,114.8
O10-C9-O11,122.8

**O=C(O)/C=C\C=N/CC(=O)O**

bond,length (Å)
O1=C2,1.205
C2-O3,1.347
C2-C4,1.482
C4=C5,1.343
C5-C6,1.465
C6=N7,1.279
N7-C8,1.453
C8-C9,1.524
C9=O10,1.199
C9-O11,1.334
O3-H12,0.966
C4-H13,1.080
C5-H14,1.082
C6-H15,1.081
C8-H16,1.091
C8-H17,1.091
O11-H18,0.975

angle,value (degrees)
O1-C2-O3,122.8
O1-C2-C4,127.2
O3-C2-C4,110.0
C2-C4-C5,125.5
C4-C5-C6,126.0
C5-C6-N7,125.0
C6-N7-C8,121.0
N7-C8-C9,110.4
C8-C9-O10,121.9
C8-C9-O11,114.9
O10-C9-O11,123.2

**O=C(O)/C=C/C=N/CO**

bond,length (Å)
O1=C2,1.204
C2-O3,1.350
C2-C4,1.476
C4=C5,1.339
C5-C6,1.456
C6=N7,1.275
N7-C8,1.431
C8-O9,1.416
O3-H10,0.965
C4-H11,1.081
C5-H12,1.082
C6-H13,1.089
C8-H14,1.093
C8-H15,1.093
O9-H16,0.958

angle,value (degrees)
O1-C2-O3,122.8
O1-C2-C4,126.0
O3-C2-C4,111.2
C2-C4-C5,120.6
C4-C5-C6,122.0
C5-C6-N7,119.5
C6-N7-C8,118.9
N7-C8-O9,112.9

**O=C(O)/C=C/C=N\F**

bond,length (Å)
O1=C2,1.203
C2-O3,1.347
C2-C4,1.480
C4=C5,1.339
C5-C6,1.451
C6=N7,1.280
N7-F8,1.405
O3-H9,0.966
C4-H10,1.081
C5-H11,1.080
C6-H12,1.083

angle,value (degrees)
O1-C2-O3,123.4
O1-C2-C4,125.5
O3-C2-C4,111.1
C2-C4-C5,120.1
C4-C5-C6,120.7
C5-C6-N7,127.9
C6-N7-F8,109.7

**O=C(O)/C=C\C=N\F**

bond,length (Å)
O1=C2,1.206
C2-O3,1.347
C2-C4,1.478
C4=C5,1.342
C5-C6,1.454
C6=N7,1.280
N7-F8,1.399
O3-H9,0.966
C4-H10,1.079
C5-H11,1.082
C6-H12,1.081

angle,value (degrees)
O1-C2-O3,122.6
O1-C2-C4,126.9
O3-C2-C4,110.5
C2-C4-C5,124.6
C4-C5-C6,126.1
C5-C6-N7,115.1
C6-N7-F8,108.6